**Calculated geometry and vibrations (isolated molecules, Å, at the energy minimum)**

**O=C(Oc1ncno1)C1CCC1, C7H8N2O3**

20
C7H8N2O3
O 0.29 -0.43 1.49
C -0.16 -0.36 0.39
O -1.43 0.15 0.15
C -2.07 0.62 1.23
N -2.08 1.84 1.66
C -2.93 1.72 2.73
N -3.39 0.52 2.94
O -2.81 -0.24 1.91
C 0.50 -0.72 -0.90
C 1.24 0.45 -1.61
C 2.36 -0.55 -1.96
C 1.84 -1.47 -0.83
H -3.20 2.54 3.37
H -0.22 -1.18 -1.56
H 1.58 1.19 -0.88
H 0.72 0.95 -2.41
H 2.20 -0.99 -2.94
H 3.39 -0.20 -1.88
H 1.81 -2.54 -1.01
H 2.34 -1.27 0.12

Frequencies (harmonic, cm-1): 22, 47, 49, 84, 137, 183, 284, 320, 340, 481, 577, 647, 673, 706, 739, 766, 796, 859, 906, 922, 924, 944, 949, 967, 968, 1024, 1043, 1062, 1130, 1148, 1206, 1215, 1243, 1256, 1267, 1272, 1284, 1287, 1344, 1396, 1486, 1494, 1519, 1530, 1644, 1852, 3076, 3077, 3084, 3105, 3133, 3144, 3153, 3274
Zero-point energy: 401.0 kJ/mol
Entropy at 298.15 K (vibrations below 60 cm^-1 counted as 60): 430.1 J/(mol K)
Rotational constants (GHz): 3.423, 0.458, 0.441

**O=C(Oc1ncno1)[C@H]1CCc2ccc3c(c21)NCC3, C14H13N3O3**

33
C14H13N3O3
O 2.77 -0.60 -0.18
C 1.88 -0.05 -0.74
O 1.69 1.34 -0.63
C 2.52 1.98 0.22
N 2.22 2.46 1.37
C 3.41 3.04 1.72
N 4.37 2.93 0.84
O 3.76 2.21 -0.19
C 0.77 -0.63 -1.57
C 1.09 -2.06 -2.03
C 0.54 -2.98 -0.92
C -0.56 -2.17 -0.30
C -1.59 -2.60 0.53
C -2.51 -1.65 1.01
C -2.37 -0.32 0.67
C -1.33 0.10 -0.16
C -0.43 -0.83 -0.66
N -1.41 1.48 -0.41
C -2.27 2.04 0.65
C -3.22 0.88 1.00
H 3.57 3.56 2.65
H 0.56 0.06 -2.39
H 2.15 -2.20 -2.21
H 0.55 -2.24 -2.95
H 0.20 -3.94 -1.32
H 1.32 -3.19 -0.18
H -1.68 -3.64 0.80
H -3.31 -1.97 1.66
H -0.52 1.94 -0.52
H -1.68 2.31 1.53
H -2.80 2.92 0.29
H -3.55 0.92 2.04
H -4.10 0.90 0.36

Frequencies (harmonic, cm-1): 24, 25, 48, 65, 87, 112, 144, 161, 187, 215, 252, 301, 313, 331, 339, 454, 463, 481, 518, 532, 581, 605, 613, 646, 668, 676, 725, 732, 751, 782, 816, 827, 848, 867, 890, 901, 920, 923, 946, 951, 957, 967, 968, 1014, 1028, 1049, 1067, 1072, 1089, 1105, 1150, 1180, 1193, 1204, 1205, 1210, 1230, 1262, 1272, 1273, 1294, 1306, 1325, 1342, 1351, 1351, 1372, 1383, 1436, 1483, 1486, 1499, 1500, 1510, 1529, 1530, 1643, 1647, 1668, 1860, 3013, 3039, 3050, 3067, 3080, 3102, 3110, 3116, 3130, 3177, 3195, 3275, 3591
Zero-point energy: 679.9 kJ/mol
Entropy at 298.15 K (vibrations below 60 cm^-1 counted as 60): 533.0 J/(mol K)
Rotational constants (GHz): 0.553, 0.267, 0.202

**O=C(Oc1ncno1)c1ccccn1, C8H5N3O3**

19
C8H5N3O3
O -1.05 1.50 -0.14
C -0.38 0.55 0.13
O 0.05 0.28 1.41
C -0.35 1.17 2.33
N 0.32 2.16 2.80
C -0.56 2.65 3.73
N -1.69 1.99 3.83
O -1.55 0.98 2.88
C 0.11 -0.46 -0.85
C -0.22 -0.27 -2.18
C 0.23 -1.20 -3.11
C 0.99 -2.27 -2.65
C 1.26 -2.37 -1.29
N 0.83 -1.48 -0.39
H -0.36 3.50 4.35
H -0.82 0.59 -2.47
H -0.01 -1.10 -4.16
H 1.36 -3.02 -3.33
H 1.84 -3.19 -0.90

Frequencies (harmonic, cm-1): 32, 46, 55, 79, 165, 178, 303, 343, 405, 429, 478, 487, 623, 647, 677, 704, 720, 754, 795, 827, 891, 922, 924, 927, 967, 993, 1010, 1023, 1030, 1062, 1100, 1116, 1166, 1206, 1270, 1277, 1314, 1326, 1351, 1472, 1504, 1530, 1622, 1634, 1647, 1824, 3184, 3201, 3215, 3225, 3275
Zero-point energy: 340.7 kJ/mol
Entropy at 298.15 K (vibrations below 60 cm^-1 counted as 60): 438.5 J/(mol K)
Rotational constants (GHz): 2.663, 0.340, 0.321

**O=C(Oc1ncns1)[C@H]1C[C@H]1O, C6H6N2O3S**

18
C6H6N2O3S
O -1.15 -0.43 -0.19
C -0.06 0.10 -0.25
O 1.01 -0.34 0.47
C 0.85 -1.42 1.28
N 1.87 -1.85 1.96
C 1.45 -2.93 2.68
N 0.21 -3.34 2.59
S -0.58 -2.34 1.53
C 0.27 1.28 -1.04
C -0.51 1.46 -2.34
C -0.84 2.32 -1.19
O -2.03 2.20 -0.49
H 2.14 -3.45 3.32
H 1.30 1.61 -0.98
H -1.20 0.66 -2.57
H 0.03 1.88 -3.17
H -0.50 3.34 -1.19
H -2.25 1.27 -0.41

Frequencies (harmonic, cm-1): 44, 61, 109, 120, 211, 260, 288, 328, 380, 440, 464, 481, 564, 636, 651, 692, 732, 761, 780, 798, 830, 884, 900, 930, 968, 1036, 1065, 1098, 1124, 1147, 1184, 1216, 1240, 1264, 1313, 1360, 1415, 1446, 1454, 1497, 1555, 1765, 3148, 3209, 3225, 3234, 3250, 3751
Zero-point energy: 330.8 kJ/mol
Entropy at 298.15 K (vibrations below 60 cm^-1 counted as 60): 424.4 J/(mol K)
Rotational constants (GHz): 2.584, 0.439, 0.401

**O=C(Oc1ncns1)c1cc(C(F)(F)F)c2nsnc2c1, C10H3F3N4O2S2**

24
C10H3F3N4O2S2
O -2.28 -0.26 0.35
C -1.28 0.40 0.31
O -1.25 1.73 0.59
C -2.41 2.34 0.93
N -2.38 3.61 1.19
C -3.66 3.99 1.49
N -4.63 3.10 1.47
S -3.97 1.65 1.04
C 0.07 -0.12 -0.04
C 0.14 -1.51 -0.35
C 1.33 -2.10 -0.68
C 1.42 -3.56 -1.02
F 2.22 -4.20 -0.16
F 1.91 -3.75 -2.24
F 0.22 -4.15 -0.96
C 2.50 -1.29 -0.71
N 3.74 -1.68 -1.02
S 4.66 -0.37 -0.90
N 3.59 0.74 -0.47
C 2.41 0.10 -0.40
C 1.17 0.69 -0.05
H -3.87 5.01 1.75
H -0.77 -2.10 -0.32
H 1.11 1.74 0.19

Frequencies (harmonic, cm-1): 27, 32, 45, 60, 99, 105, 110, 128, 169, 213, 222, 262, 321, 322, 334, 358, 376, 410, 491, 504, 535, 553, 560, 570, 610, 650, 661, 664, 688, 709, 722, 771, 778, 800, 804, 849, 882, 884, 912, 930, 931, 934, 954, 1020, 1097, 1195, 1202, 1218, 1222, 1231, 1262, 1291, 1313, 1327, 1373, 1401, 1435, 1474, 1508, 1554, 1596, 1665, 1790, 3224, 3231, 3233
Zero-point energy: 351.7 kJ/mol
Entropy at 298.15 K (vibrations below 60 cm^-1 counted as 60): 555.4 J/(mol K)
Rotational constants (GHz): 0.526, 0.125, 0.103

**O=C(Oc1nn[nH]n1)[C@]12C[C@H]([N+](=O)[O-])[C@H](O)C[C@H]1CCCO2, C11H15N5O6**

37
C11H15N5O6
O 0.02 -0.89 2.19
C -0.01 -1.08 1.02
O 0.02 -2.34 0.47
C -0.01 -3.36 1.36
N -1.16 -3.86 1.85
N -0.80 -4.84 2.63
N 0.51 -4.88 2.58
N 1.07 -3.97 1.80
C -0.01 -0.02 -0.09
C 1.43 0.05 -0.59
C 1.57 1.19 -1.59
N 2.97 1.17 -2.14
O 3.27 0.22 -2.84
O 3.73 2.09 -1.85
C 1.21 2.53 -0.96
O 1.99 2.81 0.19
C -0.24 2.45 -0.52
C -0.50 1.32 0.48
C -1.99 1.22 0.82
C -2.79 0.69 -0.36
C -2.18 -0.60 -0.86
O -0.79 -0.43 -1.19
H 1.05 -5.56 3.09
H 1.69 -0.90 -1.06
H 2.10 0.23 0.26
H 0.94 0.99 -2.45
H 1.34 3.32 -1.71
H 2.90 2.91 -0.12
H -0.86 2.32 -1.41
H -0.51 3.40 -0.06
H 0.07 1.52 1.38
H -2.35 2.21 1.12
H -2.11 0.56 1.68
H -3.82 0.49 -0.06
H -2.83 1.41 -1.17
H -2.64 -0.95 -1.78
H -2.28 -1.40 -0.11

Frequencies (harmonic, cm-1): 25, 33, 34, 54, 73, 82, 113, 128, 160, 179, 189, 224, 251, 264, 298, 326, 335, 365, 372, 391, 419, 460, 478, 496, 517, 532, 594, 596, 618, 672, 679, 711, 726, 742, 744, 761, 799, 841, 870, 878, 883, 900, 914, 946, 960, 978, 991, 1029, 1039, 1044, 1065, 1073, 1094, 1125, 1128, 1142, 1153, 1155, 1182, 1200, 1212, 1220, 1243, 1255, 1271, 1274, 1297, 1313, 1321, 1328, 1354, 1370, 1374, 1375, 1387, 1392, 1400, 1405, 1416, 1425, 1433, 1482, 1484, 1493, 1498, 1503, 1522, 1558, 1604, 1834, 3010, 3034, 3045, 3049, 3060, 3069, 3086, 3091, 3099, 3108, 3112, 3122, 3136, 3660, 3800
Zero-point energy: 762.9 kJ/mol
Entropy at 298.15 K (vibrations below 60 cm^-1 counted as 60): 583.9 J/(mol K)
Rotational constants (GHz): 0.469, 0.188, 0.157